# Reaction enthalpies from bond strengths, calculated (isolated molecules, 298.15 K, bond dissociation enthalpies in kcal/mol, machine-learned potential, ±0.6 kcal/mol)

Nc1cccc2ccccc12 + OO → ONc1cccc2ccccc12 + O; broken N-H in Nc1cccc2ccccc12 86.7, O-O in OO 50.1; formed N-O in ONc1cccc2ccccc12 45.9, H-O in O 118.6; ΔH 136.8 - 164.5 = -27.7 kcal/mol

O=C(O)Cc1cccc2ccccc12 + ClCl → O=C(O)Cc1c(Cl)ccc2ccccc12 + Cl; broken C-H in O=C(O)Cc1cccc2ccccc12 112.9, Cl-Cl in ClCl 57.8; formed C-Cl in O=C(O)Cc1c(Cl)ccc2ccccc12 96.7, H-Cl in Cl 103.0; ΔH 170.7 - 199.7 = -29.0 kcal/mol